Calculated bond dissociation enthalpies of CC1CCC(P(C)C)C1 (gas phase, 298.15 K, machine-learned potential, ±2 kJ/mol):

bond: radicals formed | bond dissociation enthalpy (kJ/mol)
C-P: CC1C[CH]CC1 + C[P]C | 290.8
C-P: C[P]C1CCC(C)C1 + methyl radical ([CH3]) | 312.9
C-C: methyl radical ([CH3]) + CP(C)C1C[CH]CC1 | 362.2
C-H: CC1CC[C](P(C)C)C1 + hydrogen atom ([H]) | 384.7
C-H: C[C]1CCC(P(C)C)C1 + hydrogen atom ([H]) | 397.4
C-H: CC1C[CH]C(P(C)C)C1 + hydrogen atom ([H]) | 399.3
C-H: CC1[CH]C(P(C)C)CC1 + hydrogen atom ([H]) | 403.1
C-H: CC1[CH]CC(P(C)C)C1 + hydrogen atom ([H]) | 405.2
C-H: [CH2]P(C)C1CCC(C)C1 + hydrogen atom ([H]) | 407.6
C-H: [CH2]C1CCC(P(C)C)C1 + hydrogen atom ([H]) | 424.0